## Proton affinities, calculated (isolated molecules, 298.15 K, from a machine-learned potential, ±2 kJ/mol)

### CSCC(N)CS(C)(=O)=O

ion formed: atom | proton affinity (kJ/mol)
- CSCC([NH3+])CS(C)(=O)=O: N | 945.2
- C[SH+]CC(N)CS(C)(=O)=O: S | 866.6

### NCc1ccnc(Cc2ccccc2)c1

- NCc1cc[nH+]c(Cc2ccccc2)c1: N | 992.5
- [NH3+]Cc1ccnc(Cc2ccccc2)c1: N | 911.9

### CC#CC1C=COC1

- CC#CC1C=C[OH+]C1: O | 786.8

### CC(S)CCO

- CC(S)CC[OH2+]: O | 840.0
- CC([SH2+])CCO: S | 835.7

### CC#CC(CC1CO1)(OC)OC

- CC#CC(CC1CO1)(OC)[OH+]C: O | 901.3
- CC#CC(CC1C[OH+]1)(OC)OC: O | 897.6

### COP(=O)(O)OCC(F)(F)F

- COP(O)(=[OH+])OCC(F)(F)F: O | 845.9
- C[OH+]P(=O)(O)OCC(F)(F)F: O | 741.3
- COP(=O)(O)[OH+]CC(F)(F)F: O | 717.7
- COP(=O)([OH2+])OCC(F)(F)F: O | 716.1

### CCC1CCN(CN)C(=O)C1

- CCC1CCN(CN)C(=[OH+])C1: O | 954.7
- CCC1CCN(C[NH3+])C(=O)C1: N | 941.7

### CC(C)(C)c1cccc(C#N)n1

- CC(C)(C)c1cccc(C#N)[nH+]1: N | 906.8
- CC(C)(C)c1cccc(C#[NH+])n1: N | 812.0

### Fc1cc(F)nc(Cl)n1

- Fc1cc(F)[nH+]c(Cl)n1: N | 810.8

### CS(=O)(=O)c1cc2cccc(S(C)(=O)=O)c2[nH]1

- CS(=O)(=O)c1cccc2cc(S(C)(=O)=[OH+])[nH]c12: O | 815.9
- CS(=O)(=O)c1cc2cccc(S(C)(=O)=[OH+])c2[nH]1: O | 814.0

### C=C=CO

- C=C=C[OH2+]: O | 738.4